Conformers, calculated (gas phase, atoms numbered as in the SMILES, hydrogens last, from a machine-learned potential, ±0.4 kJ/mol):

CC[C@H]1N[C@H](Br)C[C@H]1O[C@H]1CSCC[C@H]1C:

conformer: shape, ΔE (kJ/mol)
- 1: C1-C2-C3-N4 175°; C7-C8-O9-C10 -99°; C8-O9-C10-C11 65°; O9 on C10 axial; C16 on C15 equatorial, 0.00
- 2: C1-C2-C3-N4 61°; C7-C8-O9-C10 -151°; C8-O9-C10-C11 82°; O9 on C10 equatorial; C16 on C15 axial, 3.91
- 3: C1-C2-C3-N4 172°; C7-C8-O9-C10 -65°; C8-O9-C10-C11 129°; O9 on C10 axial; C16 on C15 equatorial, 8.67
- 4: C1-C2-C3-N4 -53°; C7-C8-O9-C10 -68°; C8-O9-C10-C11 167°; O9 on C10 equatorial; C16 on C15 axial, 9.54
- 5: C1-C2-C3-N4 173°; C7-C8-O9-C10 -64°; C8-O9-C10-C11 109°; O9 on C10 axial; C16 on C15 equatorial, 19.23

CC[C@H]1N[C@H](Br)C[C@H]1O[C@H]1CSCC[C@@H]1C:

- 1: C1-C2-C3-N4 64°; C7-C8-O9-C10 -71°; C8-O9-C10-C11 124°; O9 on C10 equatorial; C16 on C15 equatorial, 0.00
- 2: C1-C2-C3-N4 175°; C7-C8-O9-C10 -100°; C8-O9-C10-C11 67°, 19.87
- 3: C1-C2-C3-N4 -53°; C7-C8-O9-C10 -78°; C8-O9-C10-C11 156°, 23.22
- 4: C1-C2-C3-N4 -180°; C7-C8-O9-C10 -102°; C8-O9-C10-C11 73°, 30.86
- 5: C1-C2-C3-N4 178°; C7-C8-O9-C10 -108°; C8-O9-C10-C11 71°, 31.15

CC[C@H]1N[C@H](N(C)CC(=O)O)[C@]1(Cl)/N=N/c1ncncc1Cl:

- 1: C1-C2-C3-N4 70°; N4-C5-N6-C7 124°; C5-N6-C8-C9 73°; N6-C8-C9-O10 0°; C8-C9-O11-H36 180°, 0.00
- 2: C1-C2-C3-N4 70°; N4-C5-N6-C7 100°; C5-N6-C8-C9 -139°; N6-C8-C9-O10 -163°; C8-C9-O11-H36 2°; hydrogen bond O11-H···N6 2.02 Å, 2.77
- 3: C1-C2-C3-N4 -41°; N4-C5-N6-C7 173°; C5-N6-C8-C9 -87°; N6-C8-C9-O10 158°; C8-C9-O11-H36 12°; hydrogen bond O11-H···N6 2.16 Å, 5.99
- 4: C1-C2-C3-N4 70°; N4-C5-N6-C7 168°; C5-N6-C8-C9 61°; N6-C8-C9-O10 -21°; C8-C9-O11-H36 176°, 6.83
- 5: C1-C2-C3-N4 71°; N4-C5-N6-C7 -27°; C5-N6-C8-C9 -64°; N6-C8-C9-O10 18°; C8-C9-O11-H36 -177°, 9.42

CC[C@H]1N[C@H](N)OC[C@@H]1C(N)=O:

- 1: C1-C2-C3-N4 63°; N4-C5-N6-H21 55°; C8-C9-C10-N11 -62°; C9-C10-N11-H26 1°; C2 on C3 equatorial; N6 on C5 axial; C10 on C9 equatorial, 0.00
- 2: C1-C2-C3-N4 174°; N4-C5-N6-H21 173°; C8-C9-C10-N11 104°; C9-C10-N11-H26 -5°; C2 on C3 equatorial; N6 on C5 axial; C10 on C9 equatorial, 2.15
- 3: C1-C2-C3-N4 171°; N4-C5-N6-H21 55°; C8-C9-C10-N11 -70°; C9-C10-N11-H26 7°; C2 on C3 equatorial; N6 on C5 axial; C10 on C9 equatorial, 4.38
- 4: C1-C2-C3-N4 170°; N4-C5-N6-H21 178°; C8-C9-C10-N11 -81°; C9-C10-N11-H26 172°; hydrogen bond N11-H···N6 2.14 Å, 6.42
- 5: C1-C2-C3-N4 66°; N4-C5-N6-H21 -179°; C8-C9-C10-N11 -41°; C9-C10-N11-H26 -171°; hydrogen bond N11-H···O7 2.19 Å, 6.55

CC[C@H]1N[C@@H](N)OC[C@H]1C(N)=O:

- 1: C1-C2-C3-N4 174°; N4-C5-N6-H21 -180°; C8-C9-C10-N11 45°; C9-C10-N11-H26 -174°; C2 on C3 equatorial; N6 on C5 equatorial; C10 on C9 axial; hydrogen bond N11-H···O7 2.05 Å, 0.00
- 2: C1-C2-C3-N4 -49°; N4-C5-N6-H21 -179°; C8-C9-C10-N11 45°; C9-C10-N11-H26 -14°; C2 on C3 equatorial; N6 on C5 equatorial; C10 on C9 axial; hydrogen bond N11-H···O7 2.05 Å, 9.54
- 3: C1-C2-C3-N4 64°; N4-C5-N6-H21 58°; C8-C9-C10-N11 -84°; C9-C10-N11-H26 -4°; C2 on C3 equatorial; N6 on C5 equatorial; C10 on C9 axial; hydrogen bond N4-H···O12 2.23 Å, 16.46
- 4: C1-C2-C3-N4 179°; N4-C5-N6-H21 -42°; C8-C9-C10-N11 -85°; C9-C10-N11-H26 171°; C2 on C3 equatorial; N6 on C5 equatorial; C10 on C9 axial; hydrogen bond N4-H···O12 2.23 Å, 18.76
- 5: C1-C2-C3-N4 69°; N4-C5-N6-H21 58°; C8-C9-C10-N11 60°; C9-C10-N11-H26 17°; hydrogen bond N11-H···N4 2.24 Å, 23.75

CC[C@H]1N[C@H](S(N)(=O)=O)[C@H](NC(=O)c2ncc[nH]2)CO1:

- 1: C1-C2-C3-N4 64°; N4-C5-S6-N7 47°; C5-S6-N7-H29 -51°; C5-C10-N11-C12 68°; C10-N11-C12-O13 7°; C2 on C3 equatorial; S6 on C5 axial; N11 on C10 equatorial, 0.00
- 2: C1-C2-C3-N4 64°; N4-C5-S6-N7 -46°; C5-S6-N7-H29 126°; C5-C10-N11-C12 130°; C10-N11-C12-O13 22°; C2 on C3 axial; S6 on C5 equatorial; N11 on C10 axial; hydrogen bond N7-H···N15 2.16 Å, 8.87
- 3: C1-C2-C3-N4 -180°; N4-C5-S6-N7 63°; C5-S6-N7-H29 69°; C5-C10-N11-C12 -62°; C10-N11-C12-O13 -3°; hydrogen bond N4-H···O13 2.05 Å, 10.80
- 4: C1-C2-C3-N4 61°; N4-C5-S6-N7 62°; C5-S6-N7-H29 74°; C5-C10-N11-C12 172°; C10-N11-C12-O13 4°; C2 on C3 axial; S6 on C5 equatorial; N11 on C10 axial; hydrogen bond N11-H···O8 2.20 Å, 11.36
- 5: C1-C2-C3-N4 67°; N4-C5-S6-N7 68°; C5-S6-N7-H29 -103°; C5-C10-N11-C12 -63°; C10-N11-C12-O13 -3°; hydrogen bond N4-H···O13 2.06 Å, 12.03